Calculated effects of one substituent (gas phase, 298.15 K, ±2 kJ/mol)

Bond dissociation enthalpy

substituent: molecule, product, bond dissociation enthalpy (kJ/mol)
- methyl: CN1CC(C(N)=O)CC1=O, CN1C[C](C(N)=O)CC1=O + [H], 380
- tert-butyl: CC(C)(C)N1CC(C(N)=O)CC1=O, CC(C)(C)N1C[C](C(N)=O)CC1=O + [H], 380
- amino: NC(=O)C1CC(=O)N(N)C1, NC(=O)[C]1CC(=O)N(N)C1 + [H], 383
- methoxycarbonyl: COC(=O)N1CC(C(N)=O)CC1=O, COC(=O)N1C[C](C(N)=O)CC1=O + [H], 384
- trifluoromethyl: NC(=O)C1CC(=O)N(C(F)(F)F)C1, NC(=O)[C]1CC(=O)N(C(F)(F)F)C1 + [H], 385

- H: CC(=O)CC(O)CCl, C[C]=O + [CH2]C(O)CCl, 359
- trifluoromethyl: O=C(CC(O)CCl)CC(F)(F)F, O=[C]CC(F)(F)F + [CH2]C(O)CCl, 359
- benzyl: O=C(CCc1ccccc1)CC(O)CCl, O=[C]CCc1ccccc1 + [CH2]C(O)CCl, 360
- nitro: O=C(CC(O)CCl)C[N+](=O)[O-], O=[C]C[N+](=O)[O-] + [CH2]C(O)CCl, 363
- 2-furyl: O=C(Cc1ccco1)CC(O)CCl, O=[C]Cc1ccco1 + [CH2]C(O)CCl, 364

Deprotonation enthalpy

substituent: molecule, product, deprotonation enthalpy (kJ/mol)
- fluoro: NC(=O)COC(=O)c1cccc(F)c1, NC(=O)[CH-]OC(=O)c1cccc(F)c1, 1518
- carboxy: NC(=O)COC(=O)c1cccc(C(=O)O)c1, NC(=O)[CH-]OC(=O)c1cccc(C(=O)O)c1, 1518
- methoxycarbonyl: COC(=O)c1cccc(C(=O)OCC(N)=O)c1, COC(=O)c1cccc(C(=O)O[CH-]C(N)=O)c1, 1518
- acetoxy: CC(=O)Oc1cccc(C(=O)OCC(N)=O)c1, CC(=O)Oc1cccc(C(=O)O[CH-]C(N)=O)c1, 1526
- vinyl: C=Cc1cccc(C(=O)OCC(N)=O)c1, C=Cc1cccc(C(=O)O[CH-]C(N)=O)c1, 1526